Relaxed molecules, computed positions (Å). Atoms in the order of the SMILES, hydrogens last

CN(C)CC(=O)C(=O)Cc1ccco1

atom x y z
C1 1.14 1.61 -0.16
N2 -0.13 1.33 -0.81
C3 -0.16 1.88 -2.15
C4 -1.24 1.79 0.00
C5 -1.47 0.70 1.02
O6 -1.26 0.78 2.20
C7 -1.99 -0.62 0.43
O8 -2.84 -0.60 -0.43
C9 -1.43 -1.89 1.03
C10 0.03 -1.98 0.76
C11 1.14 -1.74 1.51
C12 2.26 -1.94 0.64
C13 1.74 -2.29 -0.56
O14 0.39 -2.32 -0.51
H15 1.95 1.15 -0.73
H16 1.33 2.69 -0.08
H17 1.15 1.19 0.84
H18 -1.10 1.59 -2.64
H19 0.67 1.47 -2.73
H20 -0.08 2.98 -2.16
H21 -2.13 1.87 -0.62
H22 -1.06 2.75 0.51
H23 -1.96 -2.74 0.61
H24 -1.57 -1.85 2.11
H25 1.14 -1.44 2.54
H26 3.30 -1.85 0.88
H27 2.18 -2.55 -1.51

CCCNC(=O)[C@H](N)SC

atom x y z
C1 1.78 -1.85 -0.74
C2 2.21 -0.66 0.11
C3 1.99 0.68 -0.58
N4 0.60 0.91 -0.92
C5 -0.31 1.24 0.03
O6 0.00 1.53 1.17
C7 -1.77 1.20 -0.42
N8 -2.53 2.06 0.44
S9 -2.29 -0.56 -0.49
C10 -1.87 -1.10 1.18
H11 1.98 -2.79 -0.24
H12 0.71 -1.81 -0.96
H13 2.32 -1.86 -1.69
H14 1.67 -0.66 1.06
H15 3.28 -0.75 0.36
H16 2.31 1.49 0.07
H17 2.57 0.73 -1.50
H18 0.24 0.51 -1.77
H19 -1.85 1.51 -1.46
H20 -3.50 1.79 0.46
H21 -2.13 2.05 1.37
H22 -0.80 -1.17 1.31
H23 -2.32 -2.08 1.31
H24 -2.29 -0.41 1.91

C7 [C@H]: H19, N8, S9 anticlockwise seen from C5

N#CC[C@H]1CC[C@@H]([C@H]2CO2)C1=O

atom x y z
N1 -1.47 -1.14 -4.23
C2 -0.83 -0.50 -3.52
C3 -0.04 0.31 -2.58
C4 -0.71 0.39 -1.22
C5 -0.84 -0.91 -0.44
C6 -1.02 -0.45 1.01
C7 -0.08 0.76 1.16
C8 1.29 0.44 1.70
C9 1.52 -0.51 2.79
O10 1.80 -0.87 1.43
C11 0.07 1.28 -0.27
O12 0.75 2.22 -0.59
H13 0.10 1.31 -2.99
H14 0.95 -0.14 -2.49
H15 -1.70 0.84 -1.33
H16 0.09 -1.49 -0.52
H17 -1.66 -1.54 -0.79
H18 -0.80 -1.24 1.72
H19 -2.05 -0.13 1.18
H20 -0.50 1.56 1.77
H21 2.02 1.23 1.55
H22 0.69 -1.02 3.24
H23 2.40 -0.39 3.41

C7 [C@@H]: H20, C8, C11 clockwise seen from C6

CO[C@](O)(COC(C)=O)CC(C)=O

atom x y z
C1 -0.64 -2.16 -1.04
O2 -0.68 -1.22 0.03
C3 -0.95 0.11 -0.36
O4 -2.19 0.23 -1.00
C5 0.05 0.65 -1.36
O6 1.36 0.45 -0.83
C7 2.37 0.83 -1.64
C8 3.70 0.59 -0.99
O9 2.19 1.30 -2.73
C10 -0.92 0.88 0.96
C11 -1.93 0.29 1.92
C12 -1.42 -0.24 3.23
O13 -3.10 0.24 1.61
H14 -1.50 -2.04 -1.69
H15 0.28 -2.05 -1.62
H16 -0.66 -3.14 -0.58
H17 -2.87 0.21 -0.31
H18 -0.13 1.70 -1.54
H19 -0.05 0.13 -2.31
H20 3.79 -0.47 -0.74
H21 3.76 1.16 -0.07
H22 4.49 0.88 -1.67
H23 0.09 0.84 1.37
H24 -1.19 1.92 0.76
H25 -0.86 0.54 3.75
H26 -0.73 -1.05 3.01
H27 -2.24 -0.59 3.84

C=CO[C@H](/C=C\N(C)C)c1ccc(C#N)cc1

atom x y z
C1 2.15 -2.86 -0.61
C2 1.15 -2.80 -1.49
O3 0.14 -1.91 -1.57
C4 0.14 -0.85 -0.61
C5 -0.35 -1.37 0.72
C6 -0.10 -0.96 1.97
N7 0.63 0.10 2.48
C8 1.59 0.78 1.64
C9 1.09 -0.07 3.84
C10 -0.73 0.25 -1.19
C11 -0.78 0.45 -2.57
C12 -1.51 1.50 -3.10
C13 -2.21 2.36 -2.26
C14 -2.97 3.45 -2.81
N15 -3.58 4.33 -3.25
C16 -2.16 2.17 -0.88
C17 -1.43 1.12 -0.35
H18 2.24 -2.20 0.23
H19 2.88 -3.64 -0.72
H20 1.07 -3.52 -2.30
H21 1.16 -0.47 -0.54
H22 -1.06 -2.18 0.62
H23 -0.62 -1.50 2.76
H24 1.11 1.16 0.74
H25 1.99 1.63 2.19
H26 2.43 0.13 1.35
H27 1.97 -0.73 3.91
H28 1.36 0.90 4.26
H29 0.30 -0.50 4.45
H30 -0.24 -0.22 -3.22
H31 -1.56 1.65 -4.17
H32 -2.71 2.84 -0.23
H33 -1.41 0.97 0.72

C4 [C@H]: H21, C5, C10 anticlockwise seen from O3
C5=C6 Z: C4 and N7 on the same side

C=C[C@H](CC)S/C=C\CO

atom x y z
C1 1.36 -2.34 -1.56
C2 0.39 -1.45 -1.74
C3 -0.50 -0.96 -0.65
C4 -1.98 -1.16 -1.00
C5 -2.93 -0.84 0.15
S6 -0.24 0.83 -0.38
C7 1.43 0.82 0.14
C8 1.97 1.75 0.94
C9 1.24 2.88 1.58
O10 1.54 2.98 2.97
H11 1.98 -2.67 -2.38
H12 1.56 -2.76 -0.58
H13 0.21 -1.03 -2.73
H14 -0.27 -1.48 0.28
H15 -2.10 -2.21 -1.29
H16 -2.22 -0.56 -1.88
H17 -3.96 -1.05 -0.14
H18 -2.69 -1.44 1.02
H19 -2.87 0.21 0.43
H20 2.04 0.03 -0.28
H21 3.03 1.69 1.16
H22 1.55 3.84 1.15
H23 0.17 2.78 1.41
H24 1.29 2.15 3.37

C3 [C@H]: H14, C4, S6 anticlockwise seen from C2
C7=C8 Z: S6 and C9 on the same side

CS(=O)(=O)C[C@H](O)c1ccc(Cl)cc1

atom x y z
C1 -2.23 -1.12 3.12
S2 -1.98 -1.51 1.41
O3 -1.47 -2.86 1.34
O4 -3.17 -1.17 0.69
C5 -0.68 -0.41 0.90
C6 -0.16 -0.85 -0.49
O7 0.61 -2.02 -0.39
C8 0.69 0.25 -1.06
C9 0.09 1.35 -1.67
C10 0.85 2.40 -2.17
C11 2.23 2.34 -2.05
Cl12 3.19 3.64 -2.66
C13 2.86 1.26 -1.44
C14 2.08 0.22 -0.95
H15 -2.53 -0.08 3.20
H16 -3.03 -1.78 3.45
H17 -1.32 -1.33 3.67
H18 0.14 -0.47 1.62
H19 -1.10 0.59 0.87
H20 -1.03 -1.00 -1.14
H21 0.06 -2.69 0.05
H22 -0.99 1.38 -1.78
H23 0.39 3.24 -2.66
H24 3.93 1.23 -1.37
H25 2.55 -0.64 -0.49

C6 [C@H]: H20, O7, C8 anticlockwise seen from C5